**Effects of one substituent, computed (isolated molecules, 298.15 K, from a machine-learned potential, ±2 kJ/mol)**

Bond dissociation enthalpy:

{"substituent": "methoxy", "molecule": "COc1ccc(O)s1", "product": "COc1c[c]c(O)s1 + [H]", "bond_dissociation_enthalpy_kj_per_mol": 485}
{"substituent": "isopropyl", "molecule": "CC(C)c1ccc(O)s1", "product": "CC(C)c1c[c]c(O)s1 + [H]", "bond_dissociation_enthalpy_kj_per_mol": 486}
{"substituent": "phenyl", "molecule": "Oc1ccc(-c2ccccc2)s1", "product": "Oc1[c]cc(-c2ccccc2)s1 + [H]", "bond_dissociation_enthalpy_kj_per_mol": 487}
{"substituent": "acetyl", "molecule": "CC(=O)c1ccc(O)s1", "product": "CC(=O)c1c[c]c(O)s1 + [H]", "bond_dissociation_enthalpy_kj_per_mol": 487}
{"substituent": "fluoro", "molecule": "Oc1ccc(F)s1", "product": "Oc1[c]cc(F)s1 + [H]", "bond_dissociation_enthalpy_kj_per_mol": 487}

{"substituent": "methyl", "molecule": "CCCCF", "product": "CC[CH]CF + [H]", "bond_dissociation_enthalpy_kj_per_mol": 418}
{"substituent": "amino", "molecule": "NCCCF", "product": "NC[CH]CF + [H]", "bond_dissociation_enthalpy_kj_per_mol": 420}
{"substituent": "nitro", "molecule": "O=[N+]([O-])CCCF", "product": "O=[N+]([O-])C[CH]CF + [H]", "bond_dissociation_enthalpy_kj_per_mol": 422}
{"substituent": "acetamido", "molecule": "CC(=O)NCCCF", "product": "CC(=O)NC[CH]CF + [H]", "bond_dissociation_enthalpy_kj_per_mol": 424}
{"substituent": "acetoxy", "molecule": "CC(=O)OCCCF", "product": "CC(=O)OC[CH]CF + [H]", "bond_dissociation_enthalpy_kj_per_mol": 427}

Proton affinity:

{"substituent": "formyl", "molecule": "O=Cc1c[nH]c(C=O)n1", "product": "O=Cc1c[nH]c(C=O)[nH+]1", "proton_affinity_kj_per_mol": 877}
{"substituent": "methoxy", "molecule": "COc1c[nH]c(C=O)n1", "product": "COc1c[nH]c(C=O)[nH+]1", "proton_affinity_kj_per_mol": 907}
{"substituent": "acetamido", "molecule": "CC(=O)Nc1c[nH]c(C=O)n1", "product": "CC(=O)Nc1c[nH]c(C=O)[nH+]1", "proton_affinity_kj_per_mol": 919}
{"substituent": "cyclopropyl", "molecule": "O=Cc1nc(C2CC2)c[nH]1", "product": "O=Cc1[nH]cc(C2CC2)[nH+]1", "proton_affinity_kj_per_mol": 919}
{"substituent": "ethyl", "molecule": "CCc1c[nH]c(C=O)n1", "product": "CCc1c[nH]c(C=O)[nH+]1", "proton_affinity_kj_per_mol": 921}